Geometry, computed (isolated molecules, Å, at the energy minimum)

C=C/C=C(\CC)C(=O)C#N, C8H9NO

Rotational constants (GHz): 1.472, 1.081, 0.658

19
C=C/C=C(\CC)C(=O)C#N
C 2.4412 -0.4779 -1.9520
C 1.4902 0.1050 -1.2086
C 0.3230 -0.6232 -0.7598
C -0.6843 -0.1150 -0.0147
C -0.7687 1.2954 0.4900
C -0.1981 1.4275 1.9018
C -1.7818 -1.0023 0.3935
O -2.7176 -0.6597 1.0834
C -1.7242 -2.4076 -0.0750
N -1.6921 -3.5076 -0.4330
H 2.3601 -1.5166 -2.2432
H 3.3126 0.0674 -2.2814
H 1.5929 1.1436 -0.9246
H 0.2772 -1.6668 -1.0531
H -0.2443 1.9618 -0.1928
H -1.8159 1.5950 0.4966
H -0.2864 2.4528 2.2567
H -0.7378 0.7826 2.5933
H 0.8542 1.1457 1.9229

C=C/C=C(/CC)C(=O)C(=C)C, C10H14O

Rotational constants (GHz): 1.125, 0.945, 0.659

25
C=C/C=C(/CC)C(=O)C(=C)C
C -0.1182 2.1840 2.9055
C -0.3697 1.3870 1.8593
C 0.2706 0.0936 1.6867
C 0.0834 -0.7628 0.6675
C 0.7328 -2.1170 0.6209
C 1.6618 -2.2780 -0.5807
C -0.8773 -0.5002 -0.4558
O -1.8036 -1.2740 -0.6310
C -0.6755 0.6351 -1.3984
C 0.4649 1.3360 -1.3886
C -1.7814 0.8683 -2.3802
H 0.5874 1.8926 3.6724
H -0.6131 3.1368 3.0180
H -1.0832 1.7064 1.1104
H 0.9351 -0.2153 2.4882
H -0.0565 -2.8693 0.5703
H 1.2842 -2.2777 1.5474
H 2.0999 -3.2745 -0.5979
H 1.1206 -2.1353 -1.5163
H 2.4716 -1.5495 -0.5468
H 0.6355 2.1269 -2.1062
H 1.2436 1.1319 -0.6684
H -2.7149 1.0839 -1.8614
H -1.9574 -0.0267 -2.9744
H -1.5403 1.6979 -3.0406

C=C/C=C(\CC)C(=O)C(=C)C, C10H14O

Rotational constants (GHz): 1.371, 0.789, 0.549

25
C=C/C=C(\CC)C(=O)C(=C)C
C 2.9922 1.3324 1.4297
C 1.6591 1.3413 1.2916
C 0.9688 0.4760 0.3543
C -0.3695 0.4257 0.1814
C -1.3439 1.2421 0.9869
C -1.6664 0.5901 2.3313
C -0.9756 -0.5985 -0.7116
O -2.1136 -0.9867 -0.4938
C -0.2315 -1.1695 -1.8776
C 0.5838 -0.4105 -2.6176
C -0.5875 -2.5793 -2.2382
H 3.4899 1.9832 2.1326
H 3.6088 0.6680 0.8387
H 1.0683 2.0139 1.8996
H 1.5959 -0.1917 -0.2238
H -2.2637 1.3475 0.4138
H -0.9405 2.2426 1.1438
H -2.3859 1.1890 2.8883
H -2.0919 -0.3989 2.1741
H -0.7665 0.4842 2.9371
H 1.0395 -0.8043 -3.5161
H 0.7878 0.6187 -2.3617
H -0.0281 -2.9057 -3.1118
H -0.3758 -3.2543 -1.4087
H -1.6539 -2.6554 -2.4422

C=C/C=C(/CC)C(=O)C(N)=O, C8H11NO2

Rotational constants (GHz): 1.520, 0.762, 0.597

22
C=C/C=C(/CC)C(=O)C(N)=O
C 1.9465 -1.1320 3.1223
C 1.0124 -0.6699 2.2803
C 1.2764 -0.5266 0.8603
C 0.4452 -0.0684 -0.0998
C 0.8917 0.0450 -1.5344
C -0.0135 -0.7331 -2.4868
C -0.9505 0.3056 0.2378
O -1.6415 -0.2977 1.0371
C -1.5596 1.5522 -0.4384
N -2.8956 1.6171 -0.2709
O -0.8862 2.3715 -1.0314
H 1.7484 -1.2337 4.1786
H 2.9270 -1.4216 2.7673
H 0.0348 -0.4033 2.6537
H 2.2843 -0.7863 0.5499
H 1.9102 -0.3387 -1.5987
H 0.9107 1.0931 -1.8265
H -1.0332 -0.3461 -2.4711
H -0.0504 -1.7882 -2.2169
H 0.3488 -0.6535 -3.5104
H -3.3777 2.4462 -0.5641
H -3.3283 0.9685 0.3621

C=C/C=C(\CC)C(=O)C(N)=O, C8H11NO2

Rotational constants (GHz): 1.397, 0.811, 0.539

22
C=C/C=C(\CC)C(=O)C(N)=O
C -2.9157 -1.8822 0.1724
C -1.8824 -1.2846 -0.4382
C -0.7429 -0.7895 0.3070
C 0.3297 -0.1706 -0.2403
C 0.4773 0.0997 -1.7137
C -0.1587 1.4290 -2.1182
C 1.3855 0.4032 0.6085
O 2.2325 1.1517 0.1453
C 1.4859 0.0951 2.1219
N 2.2711 0.9933 2.7506
O 0.9409 -0.8438 2.6705
H -2.9231 -2.0157 1.2458
H -3.7657 -2.2475 -0.3843
H -1.8992 -1.1600 -1.5127
H -0.7695 -0.9319 1.3777
H 1.5380 0.1211 -1.9582
H 0.0311 -0.7161 -2.2807
H -1.2267 1.4284 -1.9005
H 0.2997 2.2508 -1.5709
H -0.0260 1.6141 -3.1833
H 2.8101 1.6295 2.1907
H 2.5081 0.8259 3.7106